Calculated geometry (isolated molecules, Å, at the energy minimum)

22
C8H11NO2
H 2.34 -0.30 0.86
C -1.70 0.68 -0.43
C -2.80 0.79 0.04
H -0.05 1.41 1.64
H -0.41 0.67 -2.07
C 0.39 -1.19 0.73
C 0.18 -0.90 -0.74
C -0.35 0.52 -0.99
H -0.58 -1.13 1.24
C 0.88 1.26 1.09
O -0.85 -1.79 -2.61
H -3.78 0.88 0.45
H 1.12 -1.01 -1.29
N -0.74 -1.89 -1.40
C 0.64 1.52 -0.39
H 0.25 2.53 -0.54
C 1.36 -0.17 1.32
H 1.49 -0.37 2.38
H 1.58 1.44 -0.93
H 1.60 1.97 1.48
H 0.76 -2.21 0.86
O -1.32 -2.70 -0.70

Structure: C#C[C@H]1CCCC[C@H]1[N+](=O)[O-]

22
C8H11NO2
H 0.39 -2.47 -0.36
H 1.51 -0.27 -0.59
C 0.06 0.85 0.49
C 1.60 -0.83 1.42
H -0.04 1.47 -1.55
H -2.45 0.03 -0.34
O 0.77 2.61 1.84
H -0.83 -1.75 0.68
C -0.74 1.28 -0.73
H -1.69 -1.93 -1.64
H -0.58 0.75 1.37
C -0.17 -1.55 -0.16
C -1.72 0.17 -1.13
H -0.32 -1.02 -2.24
O 1.95 2.13 0.08
C -0.98 -1.14 -1.38
H 2.75 -1.39 3.29
C 2.20 -1.13 2.42
C 0.82 -0.45 0.24
N 1.01 1.95 0.84
H -2.27 0.48 -2.02
H -1.27 2.20 -0.51

Structure: C#C[C@H]1CCCC[C@@H]1[N+](=O)[O-]